**Electron affinities of radicals, computed (gas phase, 298.15 K, ±0.5 kcal/mol)**

radical	anion	electron affinity (kcal/mol)
C=CC1CCCC2=C1N=N[N]2	C=CC1CCCc2[n-]nnc21	74.3
C=CC1CCOC1[N]O	C=CC1CCOC1[N-]O	23.1
C=CC1CCOC1N[O]	C=CC1CCOC1N[O-]	20.8